Relaxed molecules, computed positions (Å). Atoms in no particular order

32
C13H16N2O
H 0.24 -2.13 0.24
C 0.20 -1.67 -0.73
H -2.92 -0.90 1.78
C 0.76 0.07 -2.25
C -3.24 1.12 1.12
H -4.29 -0.67 0.64
H 1.75 1.25 -0.11
H -2.04 1.42 2.85
H 1.27 0.99 -2.50
C 1.76 0.17 0.06
H -1.10 -3.16 -1.58
O -4.16 1.84 0.80
H -2.60 -0.62 0.08
N 1.32 -0.15 1.41
H -0.01 0.26 2.95
H -2.07 2.78 1.72
H 4.07 1.55 -0.44
H -0.13 -0.15 -4.19
C 0.88 -0.49 -0.98
C 0.16 0.46 1.90
H 2.07 -0.18 2.08
C -0.72 1.17 1.19
C 4.21 0.48 -0.35
N -0.68 -1.71 -2.97
H -0.56 1.37 0.14
H 3.32 -1.40 -0.02
C -0.56 -2.24 -1.75
C -3.28 -0.36 0.90
C 3.17 -0.32 -0.10
H 5.21 0.09 -0.47
C -0.02 -0.57 -3.20
C -2.00 1.69 1.79

Bonds of each atom but hydrogen, with their lengths:
C2: H1 1.07, C19 1.38, C27 1.39
C4: H9 1.08, C19 1.39, C31 1.39
C5: O12 1.21, C28 1.50, C32 1.52
C10: H7 1.09, N14 1.46, C19 1.51, C29 1.50
O12: C5 1.21
N14: C10 1.46, C20 1.40, H21 1.01
C19: C2 1.38, C4 1.39, C10 1.51
C20: N14 1.40, H15 1.08, C22 1.34
C22: C20 1.34, H25 1.08, C32 1.51
C23: H17 1.08, C29 1.34, H30 1.08
N24: C27 1.34, C31 1.34
C27: C2 1.39, H11 1.08, N24 1.34
C28: H3 1.09, C5 1.50, H6 1.09, H13 1.10
C29: C10 1.50, C23 1.34, H26 1.09
C31: C4 1.39, H18 1.08, N24 1.34
C32: C5 1.52, H8 1.09, H16 1.09, C22 1.51

Double bonds: C5=O12, C20=C22, C23=C29
Aromatic bonds: C2:C19, C2:C27, C4:C19, C4:C31, N24:C27, N24:C31

SMILES: C=C[C@H](N/C=C/CC(C)=O)c1ccncc1

Atoms in the order of the SMILES: C23, C29, C10, N14, C20, C22, C32, C5, C28, O12, C19, C4, C31, N24, C27, C2


11
C3H5NO2
C -0.80 1.03 1.19
H -0.85 1.83 -0.75
H 0.98 -2.09 -0.74
H -2.28 0.88 -0.30
C -1.20 0.94 -0.23
C 1.28 -1.17 -0.23
H 2.35 -1.03 -0.32
O -0.71 -0.22 -0.84
N -0.48 1.08 2.30
H 0.98 -1.20 0.81
O 0.73 -0.04 -0.89

Bonds of each atom but hydrogen, with their lengths:
C1: C5 1.48, N9 1.16
C5: C1 1.48, H2 1.09, H4 1.08, O8 1.40
C6: H3 1.09, H7 1.08, H10 1.08, O11 1.42
O8: C5 1.40, O11 1.45
N9: C1 1.16
O11: C6 1.42, O8 1.45

Triple bond: C1#N9

SMILES: COOCC#N

Atoms in the order of the SMILES: C6, O11, O8, C5, C1, N9


27
C14H11ClO
Cl -4.97 -2.74 -2.32
H -4.91 0.07 -2.74
H -1.07 -1.21 0.09
H -1.45 2.50 -0.79
C 3.51 -0.71 2.43
H 1.40 -1.01 2.78
C -0.05 1.45 0.26
H 0.52 2.34 0.48
H 3.81 -1.31 3.27
C 1.76 0.22 1.07
C 2.15 -0.55 2.16
H 4.79 1.13 -0.11
H 2.38 1.40 -0.61
O 0.41 0.30 0.83
C 4.46 -0.10 1.62
C 2.70 0.83 0.25
C -3.17 0.76 -1.68
C -1.90 -0.92 -0.53
H 5.51 -0.23 1.83
H -2.65 -2.93 -0.70
C -2.08 0.42 -0.87
C 4.06 0.66 0.54
C -1.18 1.50 -0.46
C -3.86 -1.53 -1.77
C -2.79 -1.89 -0.97
H -3.33 1.79 -1.95
C -4.07 -0.20 -2.12

Bonds of each atom but hydrogen, with their lengths:
Cl1: C24 1.73
C5: H9 1.07, C11 1.40, C15 1.39
C7: H8 1.08, O14 1.36, C23 1.34
C10: C11 1.39, O14 1.37, C16 1.39
C11: C5 1.40, H6 1.08, C10 1.39
O14: C7 1.36, C10 1.37
C15: C5 1.39, H19 1.08, C22 1.38
C16: C10 1.39, H13 1.08, C22 1.40
C17: C21 1.40, H26 1.08, C27 1.39
C18: H3 1.08, C21 1.39, C25 1.39
C21: C17 1.40, C18 1.39, C23 1.46
C22: H12 1.08, C15 1.38, C16 1.40
C23: H4 1.09, C7 1.34, C21 1.46
C24: Cl1 1.73, C25 1.38, C27 1.39
C25: C18 1.39, H20 1.08, C24 1.38
C27: H2 1.08, C17 1.39, C24 1.39

Double bond: C7=C23
Aromatic bonds: C5:C11, C5:C15, C10:C11, C10:C16, C15:C22, C16:C22, C17:C21, C17:C27, C18:C21, C18:C25, C24:C25, C24:C27

SMILES: Clc1ccc(/C=C\Oc2ccccc2)cc1

Atoms in the order of the SMILES: Cl1, C24, C27, C17, C21, C23, C7, O14, C10, C11, C5, C15, C22, C16, C18, C25


22
C8H10O4
H -0.58 -4.81 1.26
C -0.06 1.03 -0.40
C -1.22 -0.67 -0.24
H -1.63 0.74 -1.95
H -0.13 0.21 1.68
H 1.36 4.71 0.19
O 0.85 2.87 -1.58
H -0.19 -0.29 -2.16
H 2.32 4.09 1.56
H 2.82 3.76 -0.12
C -0.81 0.23 -1.44
O -1.43 -2.43 1.68
C -0.94 -2.81 0.65
O -0.77 -2.02 -0.42
C 1.98 3.89 0.56
H -1.01 -4.63 -0.46
C 0.70 2.28 -0.53
O 1.22 2.68 0.64
C -0.45 -4.20 0.37
H -2.28 -0.67 0.01
C -0.36 0.22 0.63
H 0.60 -4.17 0.09

Bonds of each atom but hydrogen, with their lengths:
C2: C11 1.51, C17 1.47, C21 1.34
C3: C11 1.56, O14 1.43, H20 1.09, C21 1.51
O7: C17 1.21
C11: C2 1.51, C3 1.56, H4 1.09, H8 1.08
O12: C13 1.20
C13: O12 1.20, O14 1.34, C19 1.50
O14: C3 1.43, C13 1.34
C15: H6 1.09, H9 1.07, H10 1.09, O18 1.43
C17: C2 1.47, O7 1.21, O18 1.34
O18: C15 1.43, C17 1.34
C19: H1 1.09, C13 1.50, H16 1.09, H22 1.09
C21: C2 1.34, C3 1.51, H5 1.07

Double bonds: C2=C21, O7=C17, O12=C13

SMILES: COC(=O)C1=C[C@H](OC(C)=O)C1

Atoms in the order of the SMILES: C15, O18, C17, O7, C2, C21, C3, O14, C13, C19, O12, C11